Bond dissociation enthalpies of CC(N)CN, computed (isolated molecules, 298.15 K, from a machine-learned potential, ±0.4 kcal/mol):

{"bond": "C-H", "radicals_formed": "[CH2]C(N)CN + [H] (hydrogen atom)", "bond_dissociation_enthalpy_kcal_per_mol": 102.0}
{"bond": "N-H", "radicals_formed": "CC([NH])CN + [H] (hydrogen atom)", "bond_dissociation_enthalpy_kcal_per_mol": 100.6}
{"bond": "N-H", "radicals_formed": "CC(N)C[NH] + [H] (hydrogen atom)", "bond_dissociation_enthalpy_kcal_per_mol": 99.4}
{"bond": "C-H", "radicals_formed": "CC(N)[CH]N + [H] (hydrogen atom)", "bond_dissociation_enthalpy_kcal_per_mol": 92.1}
{"bond": "C-H", "radicals_formed": "C[C](N)CN + [H] (hydrogen atom)", "bond_dissociation_enthalpy_kcal_per_mol": 90.3}
{"bond": "C-N", "radicals_formed": "C[CH]CN + [NH2] (amino radical)", "bond_dissociation_enthalpy_kcal_per_mol": 87.8}
{"bond": "C-N", "radicals_formed": "[CH2]C(C)N + [NH2] (amino radical)", "bond_dissociation_enthalpy_kcal_per_mol": 87.4}
{"bond": "C-C", "radicals_formed": "[CH3] (methyl radical) + N[CH]CN", "bond_dissociation_enthalpy_kcal_per_mol": 82.4}
{"bond": "C-C", "radicals_formed": "C[CH]N + [CH2]N", "bond_dissociation_enthalpy_kcal_per_mol": 76.8}